Bond dissociation enthalpies (calculated, isolated molecules, 298.15 K, ±2 kJ/mol)

CC(C)CNC(=O)CC(=O)N=[N+]=[N-]

| bond | radicals formed | bond dissociation enthalpy (kJ/mol) |
| --- | --- | --- |
| C-N | CC(C)CNC(=O)C[C]=O + [N]=[N+]=[N-] | 330 |
| C-C | isopropyl radical, C[CH]C + [CH2]NC(=O)CC(=O)N=[N+]=[N-] | 344 |
| C-C | CC(C)CN[C]=O + [CH2]C(=O)N=[N+]=[N-] | 349 |
| C-C | [CH2]C(=O)NCC(C)C + [N-]=[N+]=N[C]=O | 363 |
| C-C | methyl radical, [CH3] + C[CH]CNC(=O)CC(=O)N=[N+]=[N-] | 376 |
| C-H | CC(C)CNC(=O)[CH]C(=O)N=[N+]=[N-] + hydrogen atom, [H] | 383 |
| C-H | CC(C)[CH]NC(=O)CC(=O)N=[N+]=[N-] + hydrogen atom, [H] | 393 |
| C-H | C[C](C)CNC(=O)CC(=O)N=[N+]=[N-] + hydrogen atom, [H] | 412 |
| C-N | [CH2]C(C)C + [N-]=[N+]=NC(=O)CC([NH])=O | 416 |
| C-N | CC(C)C[NH] + [N-]=[N+]=NC(=O)C[C]=O | 419 |
| C-H | [CH2]C(C)CNC(=O)CC(=O)N=[N+]=[N-] + hydrogen atom, [H] | 426 |
| N-H | CC(C)C[N]C(=O)CC(=O)N=[N+]=[N-] + hydrogen atom, [H] | 461 |

CC(C)CNC(=O)CC(=O)O

| bond | radicals formed | bond dissociation enthalpy (kJ/mol) |
| --- | --- | --- |
| C-C | isopropyl radical, C[CH]C + [CH2]NC(=O)CC(=O)O | 349 |
| C-C | CC(C)CN[C]=O + [CH2]C(=O)O | 354 |
| C-C | methyl radical, [CH3] + C[CH]CNC(=O)CC(=O)O | 375 |
| C-C | [CH2]C(=O)NCC(C)C + O=[C]O | 376 |
| C-H | CC(C)CNC(=O)[CH]C(=O)O + hydrogen atom, [H] | 388 |
| C-H | CC(C)[CH]NC(=O)CC(=O)O + hydrogen atom, [H] | 393 |
| C-H | C[C](C)CNC(=O)CC(=O)O + hydrogen atom, [H] | 408 |
| C-N | [CH2]C(C)C + [NH]C(=O)CC(=O)O | 417 |
| C-N | CC(C)C[NH] + O=[C]CC(=O)O | 421 |
| C-H | [CH2]C(C)CNC(=O)CC(=O)O + hydrogen atom, [H] | 426 |
| N-H | CC(C)C[N]C(=O)CC(=O)O + hydrogen atom, [H] | 455 |
| C-O | CC(C)CNC(=O)C[C]=O + hydroxyl radical, [OH] | 461 |
| O-H | CC(C)CNC(=O)CC([O])=O + hydrogen atom, [H] | 466 |

CC(C)CNC(=O)CC(C)(C)C

| bond | radicals formed | bond dissociation enthalpy (kJ/mol) |
| --- | --- | --- |
| C-C | isopropyl radical, C[CH]C + [CH2]NC(=O)CC(C)(C)C | 345 |
| C-C | [CH2]C(=O)NCC(C)C + tert-butyl radical, C[C](C)C | 350 |
| C-C | C[C](C)CC(=O)NCC(C)C + methyl radical, [CH3] | 367 |
| C-C | CC(C)CN[C]=O + [CH2]C(C)(C)C | 370 |
| C-C | methyl radical, [CH3] + C[CH]CNC(=O)CC(C)(C)C | 375 |
| C-H | CC(C)[CH]NC(=O)CC(C)(C)C + hydrogen atom, [H] | 394 |
| C-H | CC(C)CNC(=O)[CH]C(C)(C)C + hydrogen atom, [H] | 400 |
| C-N | CC(C)C[NH] + CC(C)(C)C[C]=O | 404 |
| C-N | [CH2]C(C)C + CC(C)(C)CC([NH])=O | 407 |
| C-H | C[C](C)CNC(=O)CC(C)(C)C + hydrogen atom, [H] | 409 |
| C-H | [CH2]C(C)CNC(=O)CC(C)(C)C + hydrogen atom, [H] | 426 |
| C-H | [CH2]C(C)(C)CC(=O)NCC(C)C + hydrogen atom, [H] | 429 |
| N-H | CC(C)C[N]C(=O)CC(C)(C)C + hydrogen atom, [H] | 451 |

CC(C)CNC(=O)CC(F)(F)F

| bond | radicals formed | bond dissociation enthalpy (kJ/mol) |
| --- | --- | --- |
| C-C | isopropyl radical, C[CH]C + [CH2]NC(=O)CC(F)(F)F | 347 |
| C-C | CC(C)CN[C]=O + [CH2]C(F)(F)F | 371 |
| C-C | methyl radical, [CH3] + C[CH]CNC(=O)CC(F)(F)F | 374 |
| C-C | [CH2]C(=O)NCC(C)C + F[C](F)F | 400 |
| C-H | CC(C)[CH]NC(=O)CC(F)(F)F + hydrogen atom, [H] | 405 |
| C-H | C[C](C)CNC(=O)CC(F)(F)F + hydrogen atom, [H] | 409 |
| C-N | CC(C)C[NH] + O=[C]CC(F)(F)F | 414 |
| C-N | [CH2]C(C)C + [NH]C(=O)CC(F)(F)F | 414 |
| C-H | CC(C)CNC(=O)[CH]C(F)(F)F + hydrogen atom, [H] | 420 |
| C-H | [CH2]C(C)CNC(=O)CC(F)(F)F + hydrogen atom, [H] | 428 |
| N-H | CC(C)C[N]C(=O)CC(F)(F)F + hydrogen atom, [H] | 457 |
| C-F | CC(C)CNC(=O)C[C](F)F + fluorine atom, [F] | 530 |

CC(C)CNC(=O)CCO

| bond | radicals formed | bond dissociation enthalpy (kJ/mol) |
| --- | --- | --- |
| C-C | isopropyl radical, C[CH]C + [CH2]NC(=O)CCO | 345 |
| C-C | [CH2]C(=O)NCC(C)C + [CH2]O | 361 |
| C-C | methyl radical, [CH3] + C[CH]CNC(=O)CCO | 375 |
| C-C | CC(C)CN[C]=O + [CH2]CO | 380 |
| C-H | CC(C)CNC(=O)C[CH]O + hydrogen atom, [H] | 392 |
| C-H | CC(C)[CH]NC(=O)CCO + hydrogen atom, [H] | 397 |
| C-H | CC(C)CNC(=O)[CH]CO + hydrogen atom, [H] | 402 |
| C-H | C[C](C)CNC(=O)CCO + hydrogen atom, [H] | 408 |
| C-O | [CH2]CC(=O)NCC(C)C + hydroxyl radical, [OH] | 408 |
| C-N | [CH2]C(C)C + [NH]C(=O)CCO | 410 |
| C-N | CC(C)C[NH] + O=[C]CCO | 412 |
| C-H | [CH2]C(C)CNC(=O)CCO + hydrogen atom, [H] | 426 |
| O-H | CC(C)CNC(=O)CC[O] + hydrogen atom, [H] | 449 |
| N-H | CC(C)C[N]C(=O)CCO + hydrogen atom, [H] | 451 |

CC(C)CNC(=O)CN

| bond | radicals formed | bond dissociation enthalpy (kJ/mol) |
| --- | --- | --- |
| C-C | isopropyl radical, C[CH]C + [CH2]NC(=O)CN | 342 |
| C-C | CC(C)CN[C]=O + [CH2]N | 345 |
| C-N | [CH2]C(=O)NCC(C)C + amino radical, [NH2] | 353 |
| C-H | CC(C)CNC(=O)[CH]N + hydrogen atom, [H] | 367 |
| C-C | methyl radical, [CH3] + C[CH]CNC(=O)CN | 374 |
| C-H | CC(C)[CH]NC(=O)CN + hydrogen atom, [H] | 391 |
| C-H | C[C](C)CNC(=O)CN + hydrogen atom, [H] | 408 |
| C-N | CC(C)C[NH] + NC[C]=O | 409 |
| C-N | [CH2]C(C)C + [NH]C(=O)CN | 411 |
| N-H | CC(C)CNC(=O)C[NH] + hydrogen atom, [H] | 417 |
| C-H | [CH2]C(C)CNC(=O)CN + hydrogen atom, [H] | 426 |
| N-H | CC(C)C[N]C(=O)CN + hydrogen atom, [H] | 455 |